# Computed conformers (gas phase, atoms numbered as in the SMILES, hydrogens last, from a machine-learned potential, ±0.1 kcal/mol)

## CS[C@@H](O)/C=C\C(=O)CN

{"conformer": "1", "shape": "C1-S2-C3-O4 -62°; S2-C3-O4-H15 -54°; S2-C3-C5-C6 84°; C5-C6-C7-O8 -1°; C6-C7-C9-N10 178°", "delta_e_kcal_per_mol": 0.00}
{"conformer": "2", "shape": "C1-S2-C3-O4 -62°; S2-C3-O4-H15 -53°; S2-C3-C5-C6 87°; C5-C6-C7-O8 -4°; C6-C7-C9-N10 -178°", "delta_e_kcal_per_mol": 0.00}
{"conformer": "3", "shape": "C1-S2-C3-O4 64°; S2-C3-O4-H15 -167°; S2-C3-C5-C6 166°; C5-C6-C7-O8 19°; C6-C7-C9-N10 -179°; hydrogen bond O4-H···O8 2.00 Å", "delta_e_kcal_per_mol": 0.01}
{"conformer": "4", "shape": "C1-S2-C3-O4 69°; S2-C3-O4-H15 44°; S2-C3-C5-C6 92°; C5-C6-C7-O8 -5°; C6-C7-C9-N10 179°", "delta_e_kcal_per_mol": 0.31}
{"conformer": "5", "shape": "C1-S2-C3-O4 -55°; S2-C3-O4-H15 -164°; S2-C3-C5-C6 162°; C5-C6-C7-O8 19°; C6-C7-C9-N10 -180°; hydrogen bond O4-H···O8 1.97 Å", "delta_e_kcal_per_mol": 0.62}

## CS[C@@H](O)/C=C/C(=O)N(C)C

{"conformer": "1", "shape": "C1-S2-C3-O4 -68°; S2-C3-O4-H16 -45°; S2-C3-C5-C6 -118°; C5-C6-C7-O8 -22°; C6-C7-N9-C10 179°", "delta_e_kcal_per_mol": 0.00}
{"conformer": "2", "shape": "C1-S2-C3-O4 65°; S2-C3-O4-H16 50°; S2-C3-C5-C6 -127°; C5-C6-C7-O8 -12°; C6-C7-N9-C10 -5°", "delta_e_kcal_per_mol": 1.30}
{"conformer": "3", "shape": "C1-S2-C3-O4 65°; S2-C3-O4-H16 48°; S2-C3-C5-C6 -125°; C5-C6-C7-O8 15°; C6-C7-N9-C10 20°", "delta_e_kcal_per_mol": 1.37}
{"conformer": "4", "shape": "C1-S2-C3-O4 -66°; S2-C3-O4-H16 -46°; S2-C3-C5-C6 105°; C5-C6-C7-O8 16°; C6-C7-N9-C10 -174°", "delta_e_kcal_per_mol": 2.31}
{"conformer": "5", "shape": "C1-S2-C3-O4 -66°; S2-C3-O4-H16 -47°; S2-C3-C5-C6 99°; C5-C6-C7-O8 -9°; C6-C7-N9-C10 174°", "delta_e_kcal_per_mol": 2.50}

## CS[C@@H](O)/C=C\C(=O)N(C)C

{"conformer": "1", "shape": "C1-S2-C3-O4 56°; S2-C3-O4-H16 73°; S2-C3-C5-C6 -64°; C5-C6-C7-O8 -52°; C6-C7-N9-C10 180°; hydrogen bond O4-H···O8 1.78 Å", "delta_e_kcal_per_mol": 0.00}
{"conformer": "2", "shape": "C1-S2-C3-O4 63°; S2-C3-O4-H16 -172°; S2-C3-C5-C6 160°; C5-C6-C7-O8 33°; C6-C7-N9-C10 -175°; hydrogen bond O4-H···O8 1.94 Å", "delta_e_kcal_per_mol": 1.87}
{"conformer": "3", "shape": "C1-S2-C3-O4 64°; S2-C3-O4-H16 -172°; S2-C3-C5-C6 161°; C5-C6-C7-O8 32°; C6-C7-N9-C10 9°; hydrogen bond O4-H···O8 1.93 Å", "delta_e_kcal_per_mol": 1.88}
{"conformer": "4", "shape": "C1-S2-C3-O4 -54°; S2-C3-O4-H16 -169°; S2-C3-C5-C6 157°; C5-C6-C7-O8 31°; C6-C7-N9-C10 -174°; hydrogen bond O4-H···O8 1.92 Å", "delta_e_kcal_per_mol": 2.45}

## CS[C@@H](O)/C=C/C(=O)[N+](=O)[O-]

{"conformer": "1", "shape": "C1-S2-C3-O4 -64°; S2-C3-O4-H16 -49°; S2-C3-C5-C6 -115°; C5-C6-C7-O8 1°; C6-C7-N9-O10 8°", "delta_e_kcal_per_mol": 0.00}
{"conformer": "2", "shape": "C1-S2-C3-O4 -66°; S2-C3-O4-H16 -49°; S2-C3-C5-C6 -117°; C5-C6-C7-O8 177°; C6-C7-N9-O10 -83°", "delta_e_kcal_per_mol": 0.33}
{"conformer": "3", "shape": "C1-S2-C3-O4 67°; S2-C3-O4-H16 45°; S2-C3-C5-C6 -122°; C5-C6-C7-O8 3°; C6-C7-N9-O10 -171°", "delta_e_kcal_per_mol": 1.23}
{"conformer": "4", "shape": "C1-S2-C3-O4 -62°; S2-C3-O4-H16 -51°; S2-C3-C5-C6 101°; C5-C6-C7-O8 4°; C6-C7-N9-O10 -176°", "delta_e_kcal_per_mol": 2.21}
{"conformer": "5", "shape": "C1-S2-C3-O4 -61°; S2-C3-O4-H16 -51°; S2-C3-C5-C6 26°; C5-C6-C7-O8 -7°; C6-C7-N9-O10 -21°", "delta_e_kcal_per_mol": 2.32}